Geometry and vibrations (computed, gas phase, Å, at the energy minimum):

**CC(=O)[C@@]12CCO[C@@H](S(=O)(=O)NC(=O)c3cscn3)C[C@H]1CCN2, C14H19N3O5S2**

Harmonic vibrations (cm^-1): 6, 21, 33, 45, 71, 88, 96, 104, 118, 148, 158, 172, 181, 189, 196, 222, 252, 264, 271, 291, 305, 314, 338, 357, 401, 421, 452, 477, 483, 499, 517, 552, 555, 583, 597, 618, 632, 641, 644, 671, 715, 760, 772, 784, 794, 819, 833, 849, 852, 871, 872, 889, 896, 923, 957, 959, 969, 984, 1003, 1026, 1061, 1073, 1081, 1095, 1098, 1109, 1130, 1158, 1162, 1178, 1187, 1201, 1218, 1228, 1259, 1262, 1267, 1279, 1301, 1305, 1310, 1343, 1351, 1357, 1368, 1375, 1376, 1392, 1405, 1407, 1409, 1443, 1458, 1468, 1470, 1484, 1486, 1498, 1504, 1526, 1532, 1553, 1750, 1782, 3009, 3020, 3023, 3040, 3048, 3054, 3075, 3078, 3093, 3094, 3120, 3123, 3130, 3146, 3159, 3235, 3270, 3519, 3559
Zero-point energy: 891 kJ/mol
Entropy at 298.15 K (vibrations below 60 cm^-1 counted as 60): 654.1 J/(mol K)
Rotational constants (GHz): 0.299, 0.153, 0.127

43
CC(=O)[C@@]12CCO[C@@H](S(=O)(=O)NC(=O)c3cscn3)C[C@H]1CCN2
C -1.765 -1.333 -1.867
C -0.781 -1.470 -0.728
O -1.169 -1.466 0.423
C 0.687 -1.752 -1.069
C 1.153 -1.116 -2.378
C 0.961 0.409 -2.437
O 0.590 0.963 -1.179
C 1.627 0.997 -0.230
S 1.584 2.649 0.485
O 2.411 2.662 1.639
O 1.762 3.579 -0.580
N 0.002 2.841 0.928
C -0.630 2.331 2.050
O -0.099 1.683 2.918
C -2.079 2.661 2.070
C -2.924 2.257 3.063
S -4.499 2.805 2.723
C -3.923 3.536 1.277
N -2.650 3.387 1.054
C 1.502 -0.115 0.790
C 1.642 -1.467 0.107
C 1.464 -2.668 1.052
C 0.787 -3.753 0.199
N 0.834 -3.213 -1.169
H -1.567 -2.043 -2.669
H -1.687 -0.330 -2.285
H -2.770 -1.476 -1.482
H 2.203 -1.383 -2.492
H 0.629 -1.575 -3.218
H 0.145 0.676 -3.104
H 1.862 0.907 -2.801
H 2.608 0.979 -0.722
H -0.585 3.303 0.246
H -2.676 1.679 3.935
H -4.588 4.073 0.619
H 0.540 -0.046 1.292
H 2.277 0.006 1.546
H 2.643 -1.529 -0.333
H 2.427 -2.998 1.437
H 0.832 -2.397 1.895
H -0.236 -3.915 0.549
H 1.315 -4.704 0.225
H 0.142 -3.633 -1.778

**CC(=O)[C@@]12CCO[C@H](S(=O)(=O)NC(=O)c3cscn3)C[C@@H]1CCN2, C14H19N3O5S2**

Harmonic vibrations (cm^-1): 13, 22, 30, 45, 67, 78, 99, 107, 122, 151, 160, 161, 182, 189, 208, 230, 250, 254, 278, 288, 301, 331, 343, 353, 387, 418, 468, 481, 483, 495, 542, 562, 568, 572, 592, 605, 622, 633, 645, 686, 720, 762, 778, 781, 793, 797, 812, 853, 863, 870, 893, 896, 908, 926, 929, 950, 960, 987, 993, 1009, 1051, 1058, 1065, 1094, 1096, 1103, 1133, 1141, 1166, 1173, 1180, 1214, 1224, 1239, 1244, 1263, 1274, 1293, 1302, 1320, 1322, 1349, 1356, 1357, 1364, 1366, 1388, 1392, 1398, 1415, 1421, 1449, 1465, 1468, 1474, 1490, 1494, 1498, 1512, 1513, 1533, 1555, 1770, 1772, 3023, 3036, 3046, 3049, 3050, 3067, 3076, 3080, 3089, 3102, 3107, 3118, 3126, 3129, 3164, 3236, 3269, 3510, 3572
Zero-point energy: 892 kJ/mol
Entropy at 298.15 K (vibrations below 60 cm^-1 counted as 60): 655.2 J/(mol K)
Rotational constants (GHz): 0.408, 0.111, 0.100

43
CC(=O)[C@@]12CCO[C@H](S(=O)(=O)NC(=O)c3cscn3)C[C@@H]1CCN2
C 0.320 -0.736 -3.388
C 0.437 -1.452 -2.067
O -0.390 -2.262 -1.714
C 1.704 -1.179 -1.234
C 2.129 0.288 -1.258
C 1.072 1.279 -0.743
O -0.097 0.636 -0.228
C 0.017 0.026 1.025
S -0.251 1.238 2.339
O -0.338 0.534 3.571
O 0.646 2.340 2.180
N -1.731 1.879 1.957
C -2.899 1.153 1.866
O -2.973 -0.040 2.057
C -4.069 1.987 1.499
C -5.339 1.500 1.391
S -6.394 2.764 0.959
C -5.066 3.857 0.948
N -3.916 3.328 1.245
C 1.325 -0.704 1.283
C 1.568 -1.748 0.204
C 2.842 -2.568 0.394
C 3.061 -3.113 -1.011
N 2.755 -1.988 -1.906
H 0.040 0.304 -3.214
H -0.452 -1.214 -3.983
H 1.270 -0.754 -3.919
H 3.039 0.368 -0.659
H 2.406 0.554 -2.279
H 1.491 1.950 0.006
H 0.690 1.887 -1.559
H -0.831 -0.654 1.117
H -1.745 2.846 1.663
H -5.664 0.487 1.546
H -5.203 4.899 0.709
H 2.153 0.008 1.341
H 1.253 -1.185 2.258
H 0.718 -2.432 0.190
H 2.731 -3.339 1.154
H 3.678 -1.922 0.679
H 4.067 -3.477 -1.204
H 2.360 -3.926 -1.212
H 3.586 -1.418 -2.005

**CC(=O)[C@@]12CCO[C@H](S(=O)(=O)NC(=O)c3cscn3)C[C@H]1CCN2, C14H19N3O5S2**

Harmonic vibrations (cm^-1): 13, 19, 39, 53, 75, 96, 104, 109, 124, 134, 154, 167, 178, 188, 194, 216, 249, 273, 277, 296, 306, 317, 339, 378, 384, 432, 456, 482, 485, 494, 534, 543, 562, 580, 585, 614, 634, 638, 643, 656, 674, 762, 775, 792, 796, 814, 843, 852, 861, 865, 872, 896, 901, 934, 944, 959, 963, 984, 1010, 1031, 1056, 1067, 1079, 1095, 1109, 1117, 1128, 1151, 1169, 1181, 1195, 1211, 1223, 1229, 1254, 1260, 1264, 1294, 1303, 1308, 1317, 1346, 1358, 1370, 1376, 1380, 1388, 1395, 1403, 1409, 1428, 1443, 1454, 1464, 1467, 1483, 1489, 1490, 1500, 1518, 1531, 1556, 1740, 1759, 3015, 3026, 3039, 3044, 3054, 3066, 3066, 3074, 3093, 3095, 3115, 3119, 3120, 3126, 3159, 3238, 3270, 3522, 3564
Zero-point energy: 892 kJ/mol
Entropy at 298.15 K (vibrations below 60 cm^-1 counted as 60): 652.4 J/(mol K)
Rotational constants (GHz): 0.312, 0.150, 0.123

43
CC(=O)[C@@]12CCO[C@H](S(=O)(=O)NC(=O)c3cscn3)C[C@H]1CCN2
C -0.387 0.277 2.837
C 0.260 0.715 1.545
O -0.336 1.435 0.767
C 1.722 0.331 1.291
C 2.156 -1.020 1.866
C 1.512 -2.260 1.256
O 1.554 -2.244 -0.168
C 0.597 -1.374 -0.700
S -0.345 -2.290 -1.932
O 0.296 -2.274 -3.206
O -0.796 -3.499 -1.340
N -1.640 -1.254 -2.125
C -2.529 -0.896 -1.136
O -2.443 -1.246 0.022
C -3.603 0.001 -1.626
C -4.595 0.496 -0.831
S -5.620 1.491 -1.758
C -4.652 1.178 -3.145
N -3.638 0.391 -2.942
C 1.204 -0.094 -1.235
C 2.140 0.508 -0.184
C 2.398 2.019 -0.351
C 2.430 2.583 1.078
N 2.532 1.388 1.922
H 0.297 0.343 3.682
H -1.267 0.887 3.017
H -0.697 -0.765 2.744
H 1.986 -1.044 2.945
H 3.235 -1.068 1.717
H 0.474 -2.384 1.577
H 2.063 -3.146 1.561
H -0.180 -1.160 0.040
H -1.773 -0.862 -3.047
H -4.740 0.316 0.220
H -4.890 1.615 -4.101
H 0.404 0.605 -1.476
H 1.763 -0.309 -2.147
H 3.095 -0.013 -0.255
H 3.339 2.191 -0.869
H 1.602 2.488 -0.925
H 1.518 3.157 1.268
H 3.287 3.227 1.263
H 2.268 1.561 2.885

**C#Cc1ccccc1NC(C)=O, C10H9NO**

Harmonic vibrations (cm^-1): 7, 50, 77, 115, 132, 192, 249, 329, 335, 375, 482, 489, 536, 557, 580, 583, 607, 637, 667, 678, 752, 773, 775, 852, 896, 972, 974, 1007, 1018, 1059, 1062, 1123, 1178, 1209, 1257, 1281, 1311, 1336, 1404, 1475, 1487, 1496, 1502, 1572, 1632, 1652, 1766, 2155, 3053, 3127, 3171, 3191, 3200, 3214, 3258, 3458, 3592
Zero-point energy: 430 kJ/mol
Entropy at 298.15 K (vibrations below 60 cm^-1 counted as 60): 440.5 J/(mol K)
Rotational constants (GHz): 1.357, 0.774, 0.494

21
C#Cc1ccccc1NC(C)=O
C -1.490 1.546 2.450
C -1.204 0.551 1.827
C -0.831 -0.589 1.050
C -1.287 -1.862 1.397
C -0.927 -2.968 0.644
C -0.106 -2.797 -0.465
C 0.361 -1.540 -0.832
C 0.003 -0.424 -0.075
N 0.432 0.875 -0.363
C 1.214 1.309 -1.404
C 1.426 2.804 -1.413
O 1.680 0.579 -2.256
H -1.762 2.400 3.020
H -1.925 -1.964 2.263
H -1.282 -3.950 0.919
H 0.181 -3.652 -1.060
H 0.997 -1.411 -1.690
H 0.102 1.580 0.277
H 1.544 3.206 -0.408
H 0.566 3.285 -1.878
H 2.309 3.023 -2.004

**OB(O)/C=C/C=C/C=C/Cc1ccccc1, C13H15BO2**

Harmonic vibrations (cm^-1): 26, 30, 31, 45, 67, 84, 139, 158, 180, 214, 262, 265, 324, 335, 362, 411, 440, 442, 499, 507, 542, 554, 560, 629, 652, 661, 712, 769, 773, 823, 840, 848, 860, 901, 931, 954, 959, 987, 999, 1004, 1005, 1013, 1021, 1034, 1040, 1051, 1099, 1152, 1167, 1171, 1198, 1201, 1204, 1233, 1260, 1313, 1326, 1332, 1334, 1338, 1362, 1370, 1401, 1423, 1482, 1488, 1534, 1630, 1633, 1655, 1671, 1694, 3021, 3055, 3112, 3136, 3140, 3142, 3151, 3159, 3170, 3171, 3186, 3195, 3207, 3864, 3898
Zero-point energy: 665 kJ/mol
Entropy at 298.15 K (vibrations below 60 cm^-1 counted as 60): 537.5 J/(mol K)
Rotational constants (GHz): 1.168, 0.144, 0.134

31
OB(O)/C=C/C=C/C=C/Cc1ccccc1
O 4.496 2.325 4.668
B 3.171 2.263 4.321
O 2.275 2.876 5.145
C 2.660 1.537 3.049
C 1.353 1.493 2.719
C 0.825 0.836 1.545
C -0.487 0.809 1.239
C -1.024 0.159 0.064
C -2.333 0.138 -0.229
C -2.954 -0.516 -1.432
C -1.969 -1.192 -2.344
C -1.375 -0.493 -3.393
C -0.435 -1.107 -4.215
C -0.076 -2.432 -3.994
C -0.661 -3.138 -2.949
C -1.601 -2.520 -2.130
H 5.066 1.872 4.048
H 2.711 3.286 5.895
H 3.358 1.039 2.379
H 0.635 1.982 3.370
H 1.535 0.346 0.885
H -1.191 1.301 1.903
H -0.317 -0.328 -0.600
H -3.024 0.630 0.449
H -3.513 0.240 -1.990
H -3.696 -1.243 -1.090
H -1.650 0.539 -3.566
H 0.013 -0.552 -5.027
H 0.652 -2.911 -4.633
H -0.389 -4.169 -2.772
H -2.053 -3.071 -1.316

**OB(O)/C=C/C=C/C=C\Cc1ccccc1, C13H15BO2**

Harmonic vibrations (cm^-1): 11, 20, 32, 55, 60, 105, 131, 142, 200, 227, 234, 287, 325, 342, 403, 410, 453, 478, 490, 507, 541, 560, 585, 627, 630, 654, 710, 752, 756, 832, 845, 849, 860, 899, 923, 934, 962, 988, 1001, 1004, 1008, 1013, 1020, 1033, 1038, 1050, 1098, 1133, 1155, 1172, 1197, 1199, 1224, 1229, 1271, 1296, 1309, 1327, 1336, 1340, 1365, 1382, 1424, 1447, 1484, 1491, 1532, 1622, 1633, 1652, 1667, 1684, 3045, 3093, 3114, 3140, 3145, 3150, 3162, 3168, 3170, 3171, 3185, 3195, 3207, 3864, 3898
Zero-point energy: 666 kJ/mol
Entropy at 298.15 K (vibrations below 60 cm^-1 counted as 60): 535.5 J/(mol K)
Rotational constants (GHz): 1.236, 0.141, 0.133

31
OB(O)/C=C/C=C/C=C\Cc1ccccc1
O -0.932 -0.068 6.943
B -0.610 -0.452 5.667
O 0.367 -1.391 5.520
C -1.301 0.127 4.404
C -0.958 -0.258 3.157
C -1.567 0.246 1.948
C -1.196 -0.151 0.712
C -1.805 0.360 -0.497
C -1.484 0.019 -1.757
C -0.424 -0.953 -2.179
C 0.711 -0.267 -2.905
C 1.440 0.740 -2.271
C 2.493 1.369 -2.922
C 2.828 1.005 -4.223
C 2.104 0.009 -4.865
C 1.052 -0.622 -4.207
H -1.626 0.589 6.973
H 0.714 -1.675 6.367
H -2.090 0.869 4.496
H -0.172 -0.997 3.038
H -2.360 0.979 2.055
H -0.400 -0.882 0.627
H -2.592 1.093 -0.354
H -2.017 0.506 -2.565
H -0.031 -1.494 -1.318
H -0.865 -1.699 -2.844
H 1.174 1.034 -1.263
H 3.052 2.145 -2.417
H 3.645 1.497 -4.732
H 2.355 -0.278 -5.877
H 0.492 -1.400 -4.710